Relaxed molecules: calculated positions (Å); atoms in the order of the SMILES, hydrogens last

FC[C@H]1C=CC2=CC=C[C@@H]21

{"atoms": ["F", "C", "C", "C", "C", "C", "C", "C", "C", "C", "H", "H", "H", "H", "H", "H", "H", "H", "H"],
 "positions": [[-0.974, 3.326, 0.023], [-1.326, 1.99, 0.152], [-0.129, 1.113, -0.122], [0.998, 1.263, 0.885], [1.556, 0.077, 1.196], [0.849, -0.968, 0.476], [1.108, -2.131, -0.161], [0.034, -2.354, -1.137], [-0.842, -1.323, -1.12], [-0.451, -0.395, -0.013], [-1.692, 1.842, 1.17], [-2.132, 1.791, -0.556], [0.248, 1.342, -1.122], [1.321, 2.226, 1.252], [2.418, -0.067, 1.829], [1.987, -2.748, -0.06], [-0.032, -3.219, -1.78], [-1.747, -1.252, -1.703], [-1.194, -0.508, 0.791]]}

CC#CCC(=S)c1ccco1

{"atoms": ["C", "C", "C", "C", "C", "S", "C", "C", "C", "C", "O", "H", "H", "H", "H", "H", "H", "H", "H"],
 "positions": [[-2.541, 0.308, 2.552], [-1.214, 0.6, 2.017], [-0.118, 0.843, 1.579], [1.223, 1.086, 1.047], [1.726, -0.125, 0.282], [2.898, -1.091, 0.878], [1.1, -0.386, -0.989], [1.203, -1.416, -1.886], [0.322, -1.11, -2.955], [-0.253, 0.083, -2.638], [0.202, 0.539, -1.454], [-2.475, -0.384, 3.388], [-3.024, 1.219, 2.9], [-3.172, -0.141, 1.787], [1.921, 1.287, 1.856], [1.201, 1.951, 0.38], [1.835, -2.277, -1.767], [0.137, -1.691, -3.84], [-0.973, 0.706, -3.137]]}

CC#Cc1cc[nH]n1

{"atoms": ["C", "C", "C", "C", "C", "C", "N", "N", "H", "H", "H", "H", "H", "H"],
 "positions": [[0.042, -3.248, 1.028], [0.049, -1.844, 0.637], [0.06, -0.677, 0.325], [0.058, 0.688, -0.078], [-0.437, 1.225, -1.289], [-0.209, 2.576, -1.189], [0.38, 2.772, 0.011], [0.556, 1.643, 0.712], [-0.525, -3.389, 1.946], [-0.409, -3.861, 0.251], [1.057, -3.605, 1.196], [-0.892, 0.691, -2.102], [-0.414, 3.389, -1.861], [0.683, 3.639, 0.412]]}

CC(=O)O[C@H](CF)C[S@@](C)=O

{"atoms": ["C", "C", "O", "O", "C", "C", "F", "C", "S", "C", "O", "H", "H", "H", "H", "H", "H", "H", "H", "H", "H", "H"],
 "positions": [[-1.265, 0.201, -3.177], [-1.156, 0.857, -1.836], [-1.841, 1.759, -1.432], [-0.16, 0.299, -1.111], [0.005, 0.811, 0.22], [0.742, 2.128, 0.208], [2.052, 1.941, -0.207], [0.76, -0.25, 0.988], [-0.264, -1.736, 1.128], [0.795, -2.56, 2.319], [-1.486, -1.311, 1.853], [-2.061, 0.672, -3.743], [-0.32, 0.294, -3.707], [-1.472, -0.859, -3.048], [-0.978, 0.97, 0.665], [0.763, 2.546, 1.215], [0.265, 2.828, -0.472], [1.693, -0.506, 0.487], [0.961, 0.1, 2.002], [0.867, -1.941, 3.211], [0.323, -3.509, 2.56], [1.776, -2.732, 1.877]]}

CS[C@@H]1CC[C@H](C(F)(F)F)CC1

{"atoms": ["C", "S", "C", "C", "C", "C", "C", "F", "F", "F", "C", "C", "H", "H", "H", "H", "H", "H", "H", "H", "H", "H", "H", "H", "H"],
 "positions": [[2.47, 1.814, 1.751], [0.785, 1.846, 1.12], [0.343, 0.097, 1.361], [1.03, -0.836, 0.364], [0.526, -0.634, -1.06], [-0.992, -0.802, -1.117], [-1.504, -0.632, -2.526], [-2.829, -0.83, -2.598], [-1.266, 0.593, -3.011], [-0.936, -1.505, -3.37], [-1.686, 0.165, -0.16], [-1.175, -0.045, 1.262], [2.487, 1.449, 2.776], [3.122, 1.204, 1.13], [2.831, 2.839, 1.735], [0.658, -0.157, 2.375], [2.111, -0.701, 0.398], [0.831, -1.866, 0.678], [1.007, -1.346, -1.73], [0.786, 0.37, -1.398], [-1.251, -1.828, -0.839], [-1.488, 1.189, -0.481], [-2.764, 0.016, -0.191], [-1.439, -1.055, 1.59], [-1.658, 0.654, 1.944]]}

C=C(C)COCCC(C)=O

{"atoms": ["C", "C", "C", "C", "O", "C", "C", "C", "C", "O", "H", "H", "H", "H", "H", "H", "H", "H", "H", "H", "H", "H", "H", "H"],
 "positions": [[-0.283, 2.936, 1.368], [-0.386, 2.071, 0.358], [0.556, 2.052, -0.807], [-1.5, 1.061, 0.325], [-1.046, -0.258, 0.07], [-0.258, -0.777, 1.125], [0.245, -2.131, 0.672], [1.095, -1.946, -0.574], [0.556, -2.502, -1.859], [2.143, -1.341, -0.514], [-0.971, 2.906, 2.203], [0.484, 3.698, 1.381], [1.103, 1.11, -0.847], [1.274, 2.867, -0.741], [0.007, 2.141, -1.745], [-2.183, 1.288, -0.494], [-2.064, 1.091, 1.264], [-0.862, -0.865, 2.036], [0.59, -0.12, 1.334], [-0.594, -2.797, 0.48], [0.873, -2.562, 1.453], [0.412, -3.579, -1.767], [-0.424, -2.059, -2.042], [1.231, -2.285, -2.681]]}